Conformers of c1cc2c(OCC3CCCCC3)cncc2cn1, computed (gas phase, atoms numbered as in the SMILES, hydrogens last, machine-learned potential, ±0.004 eV)

conformer: shape | relative energy (eV)
1: C3-C4-O5-C6 178°; C4-O5-C6-C7 -179°; O5-C6-C7-C8 -63°; C6 on C7 equatorial | 0.000
2: C3-C4-O5-C6 180°; C4-O5-C6-C7 -80°; O5-C6-C7-C8 -63°; C6 on C7 equatorial | 0.038
3: C3-C4-O5-C6 -87°; C4-O5-C6-C7 178°; O5-C6-C7-C8 -174°; C6 on C7 equatorial | 0.143
4: C3-C4-O5-C6 -65°; C4-O5-C6-C7 -122°; O5-C6-C7-C8 -174°; C6 on C7 equatorial | 0.198
5: C3-C4-O5-C6 178°; C4-O5-C6-C7 -179°; O5-C6-C7-C8 -171° | 0.252